## Reaction energies, calculated (isolated molecules, 298.15 K, ±3 kJ/mol)

reaction: type | ΔH (kJ/mol)
Cc1ncnc(NO)n1 + O[N+](=O)[O-] → Cc1nc(NO)nc([N+](=O)[O-])n1 + O: nitration of the aromatic ring with nitric acid | -101
Cc1ncnc(NO)n1 + ClCl → ONc1ncnc(CCl)n1 + Cl: chlorination of a saturated carbon | -100
Cc1ncncc1Cl + O[N+](=O)[O-] → Cc1nc([N+](=O)[O-])ncc1Cl + O: nitration of the aromatic ring with nitric acid | -99
Cc1ncncc1Cl + ClCl → Cc1nc(Cl)ncc1Cl + Cl: chlorination of the aromatic ring | -122